## Conformers, computed (isolated molecules, atoms numbered as in the SMILES, hydrogens last, ±0.1 kcal/mol)

### OCN1[C@H](C(F)F)C[C@@]2(O)CCC[C@H]12

| conformer | shape | ΔE (kcal/mol) |
| --- | --- | --- |
| 1 | H15-O1-C2-N3 61°; O1-C2-N3-C4 73°; N3-C4-C5-F6 -63°; C8-C9-O10-H22 -53° | 0.00 |
| 2 | H15-O1-C2-N3 -78°; O1-C2-N3-C4 -59°; N3-C4-C5-F6 61°; C8-C9-O10-H22 -58° | 0.77 |
| 3 | H15-O1-C2-N3 -51°; O1-C2-N3-C4 172°; N3-C4-C5-F6 -68°; C8-C9-O10-H22 -54° | 1.36 |
| 4 | H15-O1-C2-N3 -67°; O1-C2-N3-C4 100°; N3-C4-C5-F6 180°; C8-C9-O10-H22 -77°; hydrogen bond O10-H···N3 2.19 Å | 1.85 |
| 5 | H15-O1-C2-N3 -81°; O1-C2-N3-C4 -62°; N3-C4-C5-F6 -178°; C8-C9-O10-H22 82° | 2.27 |

### OCN1[C@H](C(F)F)C[C@@]2(O)CCC[C@@H]12

| conformer | shape | ΔE (kcal/mol) |
| --- | --- | --- |
| 1 | H15-O1-C2-N3 -58°; O1-C2-N3-C4 -57°; N3-C4-C5-F6 -178°; C8-C9-O10-H22 -54° | 0.00 |
| 2 | H15-O1-C2-N3 -87°; O1-C2-N3-C4 63°; N3-C4-C5-F6 -75°; C8-C9-O10-H22 -64°; hydrogen bond O10-H···O1 2.17 Å | 0.85 |
| 3 | H15-O1-C2-N3 88°; O1-C2-N3-C4 76°; N3-C4-C5-F6 79°; C8-C9-O10-H22 64° | 1.33 |
| 4 | H15-O1-C2-N3 47°; O1-C2-N3-C4 76°; N3-C4-C5-F6 -60°; C8-C9-O10-H22 -57° | 1.87 |
| 5 | H15-O1-C2-N3 64°; O1-C2-N3-C4 66°; N3-C4-C5-F6 -178°; C8-C9-O10-H22 177° | 2.32 |

### OCN1C[C@]2(C#Cc3cn[nH]n3)CCCC[C@@H]12

| conformer | shape | ΔE (kcal/mol) |
| --- | --- | --- |
| 1 | H18-O1-C2-N3 50°; O1-C2-N3-C4 177°; C4 on C5 equatorial; C6 on C5 axial; N3 on C17 equatorial | 0.00 |
| 2 | H18-O1-C2-N3 -82°; O1-C2-N3-C4 54°; C4 on C5 equatorial; C6 on C5 axial; N3 on C17 equatorial | 0.42 |
| 3 | H18-O1-C2-N3 -179°; O1-C2-N3-C4 53°; C4 on C5 equatorial; C6 on C5 axial; N3 on C17 equatorial | 1.01 |
| 4 | H18-O1-C2-N3 -165°; O1-C2-N3-C4 176°; C4 on C5 equatorial; C6 on C5 axial; N3 on C17 equatorial | 3.32 |
| 5 | H18-O1-C2-N3 51°; O1-C2-N3-C4 177° | 4.00 |

### OCN1CC[C@H](C(F)F)NC1

| conformer | shape | ΔE (kcal/mol) |
| --- | --- | --- |
| 1 | H12-O1-C2-N3 -54°; O1-C2-N3-C4 167°; C5-C6-C7-F8 -61°; C2 on N3 equatorial; C7 on C6 equatorial | 0.00 |
| 2 | H12-O1-C2-N3 50°; O1-C2-N3-C4 -162°; C5-C6-C7-F8 -61°; C2 on N3 axial; C7 on C6 equatorial | 1.15 |
| 3 | H12-O1-C2-N3 79°; O1-C2-N3-C4 -65°; C5-C6-C7-F8 53°; C2 on N3 equatorial; C7 on C6 equatorial | 2.12 |
| 4 | H12-O1-C2-N3 179°; O1-C2-N3-C4 -63°; C5-C6-C7-F8 174°; C2 on N3 equatorial; C7 on C6 equatorial | 2.42 |
| 5 | H12-O1-C2-N3 176°; O1-C2-N3-C4 69°; C5-C6-C7-F8 -69°; C2 on N3 axial; C7 on C6 equatorial | 2.65 |

### OCN1CC[C@]2(CS[C@H]3CC[C@@H]4CCC[C@@H]43)CC[C@@H]12

| conformer | shape | ΔE (kcal/mol) |
| --- | --- | --- |
| 1 | H20-O1-C2-N3 76°; O1-C2-N3-C4 59°; C5-C6-C7-S8 -60°; C6-C7-S8-C9 -66°; C7-S8-C9-C10 84° | 0.00 |
| 2 | H20-O1-C2-N3 76°; O1-C2-N3-C4 59°; C5-C6-C7-S8 -79°; C6-C7-S8-C9 177°; C7-S8-C9-C10 69° | 0.07 |
| 3 | H20-O1-C2-N3 -82°; O1-C2-N3-C4 64°; C5-C6-C7-S8 -79°; C6-C7-S8-C9 -177°; C7-S8-C9-C10 175° | 0.55 |
| 4 | H20-O1-C2-N3 -51°; O1-C2-N3-C4 -69°; C5-C6-C7-S8 -75°; C6-C7-S8-C9 -150°; C7-S8-C9-C10 -55° | 0.68 |
| 5 | H20-O1-C2-N3 76°; O1-C2-N3-C4 58°; C5-C6-C7-S8 -85°; C6-C7-S8-C9 99°; C7-S8-C9-C10 61° | 1.05 |

### OCN1CC[C@H]2CCC[C@H]3CCC[C@@]32[C@@H](C#Cc2nc[nH]n2)C1

| conformer | shape | ΔE (kcal/mol) |
| --- | --- | --- |
| 1 | H24-O1-C2-N3 -53°; O1-C2-N3-C4 167°; C5 on C6 equatorial; C11 on C10 equatorial; C13 on C14 equatorial; C15 on C14 axial | 0.00 |
| 2 | H24-O1-C2-N3 52°; O1-C2-N3-C4 69°; C5 on C6 equatorial; C11 on C10 equatorial; C13 on C14 equatorial; C15 on C14 axial | 0.09 |
| 3 | H24-O1-C2-N3 -48°; O1-C2-N3-C4 -69°; C5 on C6 equatorial; C11 on C10 equatorial; C13 on C14 equatorial; C15 on C14 axial | 1.37 |
| 4 | H24-O1-C2-N3 -52°; O1-C2-N3-C4 160°; C5 on C6 equatorial; C11 on C10 equatorial; C13 on C14 equatorial; C15 on C14 axial | 1.66 |